## Geometry and vibrations (calculated, isolated molecules, Å, at the energy minimum)

### C[Si](C)(C)COC(=N)Cc1cccs1, C10H17NOSSi

31
C[Si](C)(C)COC(=N)Cc1cccs1 C10H17NOSSi
H 0.182 1.259 2.542
N 0.088 0.421 1.975
H -0.693 2.221 -0.558
C 1.319 3.828 1.637
C 1.008 4.839 2.588
H 2.324 3.552 1.352
H 1.048 2.127 -0.501
H -0.525 -5.088 -1.596
Si -0.298 -2.640 -1.321
H -0.853 5.673 3.415
H 1.335 -1.353 -2.654
H -1.007 -1.664 0.884
C 0.153 2.110 0.121
H 0.451 -4.712 -0.178
H 2.122 -2.708 -1.846
C -0.149 -1.558 0.215
H -1.782 -1.088 -2.544
H -2.727 -2.290 -1.664
C 1.220 -2.401 -2.377
C -1.828 -2.141 -2.265
S -1.223 3.903 1.779
C 0.059 0.737 0.750
C 0.209 3.230 1.106
H 1.744 5.427 3.112
H 0.732 -1.802 0.813
O -0.059 -0.187 -0.223
C -0.338 4.987 2.764
H -1.935 -2.727 -3.178
H -1.304 -4.556 -0.108
C -0.431 -4.411 -0.745
H 1.157 -2.987 -3.296

Vibrational wavenumbers, cm⁻¹: 16, 23, 41, 52, 55, 87, 136, 142, 154, 157, 163, 191, 194, 220, 236, 268, 286, 318, 374, 498, 545, 576, 591, 621, 667, 676, 678, 702, 711, 714, 728, 734, 766, 784, 817, 847, 866, 868, 871, 886, 887, 916, 938, 950, 1007, 1061, 1098, 1120, 1160, 1223, 1242, 1285, 1287, 1289, 1291, 1296, 1318, 1395, 1416, 1457, 1461, 1462, 1467, 1468, 1471, 1479, 1482, 1483, 1582, 1711, 3028, 3028, 3029, 3029, 3054, 3074, 3098, 3110, 3110, 3112, 3113, 3116, 3117, 3208, 3226, 3256, 3505
Zero-point energy: 6.830 eV
Entropy at 298.15 K (vibrations below 60 cm^-1 counted as 60): 569.1 J/(mol K)
Rotational constants (GHz): 1.601, 0.186, 0.184

### Cc1ccc(CC(=N)OCC(=O)O)cc1, C11H13NO3

28
Cc1ccc(CC(=N)OCC(=O)O)cc1 C11H13NO3
C -1.096 -0.182 -2.585
H 1.199 -2.034 0.204
H -2.178 -0.815 1.055
C -2.413 0.086 -2.214
H 0.840 -0.871 -1.975
C -3.415 0.588 -3.214
O 5.017 0.827 2.963
C 0.448 -1.392 0.666
O 2.109 -0.762 2.193
H -3.799 0.055 -0.576
H -4.019 -0.234 -3.600
C -1.868 -0.640 0.033
H 1.992 0.843 3.493
H 3.131 -0.476 3.903
C 2.738 0.146 3.108
H 0.282 1.171 0.540
H 2.646 1.685 1.325
H -4.092 1.309 -2.761
C -0.178 -0.673 -1.664
O 3.616 1.729 1.493
C -2.783 -0.149 -0.889
N 1.024 0.980 1.205
C -0.553 -0.911 -0.343
C 1.186 -0.271 1.353
H -0.785 -0.005 -3.606
H -2.922 1.063 -4.059
H -0.034 -1.988 1.442
C 3.908 0.922 2.510

Vibrational wavenumbers, cm⁻¹: 21, 26, 30, 50, 68, 86, 147, 198, 250, 277, 286, 316, 362, 375, 413, 461, 500, 541, 560, 594, 651, 656, 723, 752, 782, 824, 853, 860, 864, 887, 893, 920, 948, 968, 987, 1013, 1019, 1042, 1045, 1066, 1131, 1142, 1204, 1205, 1230, 1245, 1263, 1312, 1326, 1341, 1350, 1388, 1420, 1437, 1444, 1469, 1483, 1490, 1497, 1502, 1559, 1624, 1667, 1700, 1832, 3042, 3056, 3068, 3101, 3109, 3131, 3168, 3170, 3178, 3184, 3187, 3342, 3523
Zero-point energy: 6.189 eV
Entropy at 298.15 K (vibrations below 60 cm^-1 counted as 60): 506.7 J/(mol K)
Rotational constants (GHz): 1.818, 0.232, 0.222

### Cc1ccc(CC(=N)OCC=O)cc1, C11H13NO2

27
Cc1ccc(CC(=N)OCC=O)cc1 C11H13NO2
H 2.812 2.676 -1.544
C -1.911 -1.924 3.702
C 2.226 3.271 -2.265
H -1.921 -3.004 3.856
H -2.053 -1.089 -0.885
C -0.062 -0.992 -0.092
C 0.106 -1.391 2.289
O 2.339 4.466 -2.350
C -2.035 -1.465 1.226
H -3.108 -1.603 1.279
C 0.636 0.854 -1.649
C 0.703 -1.101 1.067
C -1.272 -1.579 2.387
N 0.199 1.804 -0.937
C 0.575 -0.633 -1.402
H 0.327 2.930 -3.171
H 1.728 2.503 -4.187
H -2.942 -1.576 3.741
H 1.775 -0.956 1.015
C -1.440 -1.176 0.004
O 1.264 1.105 -2.821
H -1.367 -1.477 4.532
H 0.718 -1.469 3.177
H -0.240 1.440 -0.097
H 1.595 -1.017 -1.459
H 0.031 -1.079 -2.236
C 1.318 2.481 -3.180

Vibrational wavenumbers, cm⁻¹: 18, 28, 32, 49, 69, 83, 167, 195, 254, 281, 299, 342, 375, 390, 413, 483, 502, 554, 587, 652, 670, 723, 754, 779, 827, 854, 862, 875, 918, 951, 967, 986, 1013, 1037, 1042, 1065, 1066, 1104, 1130, 1137, 1202, 1204, 1230, 1245, 1291, 1309, 1326, 1349, 1354, 1409, 1419, 1420, 1444, 1466, 1472, 1497, 1502, 1559, 1624, 1667, 1712, 1793, 2949, 3041, 3053, 3079, 3097, 3108, 3130, 3142, 3168, 3168, 3184, 3186, 3514
Zero-point energy: 6.004 eV
Entropy at 298.15 K (vibrations below 60 cm^-1 counted as 60): 498.3 J/(mol K)
Rotational constants (GHz): 1.909, 0.270, 0.259

### Cc1ccc(COC(=N)CN(C)C)cc1, C12H18N2O

33
Cc1ccc(COC(=N)CN(C)C)cc1 C12H18N2O
H -0.215 -2.189 -1.805
H 3.413 -1.416 1.124
C -1.692 -0.688 -0.458
H -4.866 0.586 2.468
C 1.822 -1.346 -0.310
H 5.874 0.215 -0.297
C 5.037 0.602 0.286
H 5.115 1.688 0.290
C 2.004 0.359 -1.987
H 1.610 0.860 -2.862
H -1.290 0.447 1.966
N -3.235 0.163 1.243
C 3.022 -0.915 0.248
H -2.576 0.699 3.151
O -1.094 -0.326 -1.607
C -2.820 0.265 -0.141
C 3.199 0.788 -1.425
H -4.629 1.771 1.171
H -2.264 1.931 1.910
C 0.004 -1.152 -2.046
H -1.974 -1.765 1.014
H 3.731 1.621 -1.867
C -2.291 0.850 2.112
H 5.151 0.247 1.308
C 3.727 0.155 -0.299
C -4.570 0.703 1.427
H -2.505 1.282 -0.416
H 1.272 -2.163 0.134
H -5.277 0.158 0.804
H 0.023 -1.015 -3.124
N -1.349 -1.705 0.213
C 1.302 -0.713 -1.436
H -3.660 0.005 -0.788

Vibrational wavenumbers, cm⁻¹: 17, 23, 29, 54, 74, 119, 123, 160, 215, 247, 259, 278, 302, 335, 380, 387, 398, 414, 422, 469, 485, 556, 604, 651, 681, 720, 768, 826, 855, 862, 882, 903, 922, 968, 989, 992, 996, 1021, 1030, 1043, 1064, 1072, 1086, 1118, 1128, 1132, 1183, 1202, 1211, 1237, 1250, 1289, 1300, 1316, 1331, 1350, 1357, 1397, 1417, 1445, 1446, 1450, 1469, 1488, 1495, 1496, 1498, 1503, 1506, 1511, 1520, 1556, 1625, 1666, 1716, 2950, 2955, 2970, 3038, 3074, 3080, 3081, 3085, 3104, 3127, 3128, 3132, 3142, 3165, 3172, 3182, 3204, 3476
Zero-point energy: 7.771 eV
Entropy at 298.15 K (vibrations below 60 cm^-1 counted as 60): 526.1 J/(mol K)
Rotational constants (GHz): 1.180, 0.270, 0.248